**Conformers (computed, isolated molecules, atoms numbered as in the SMILES, hydrogens last, ±0.1 kcal/mol)**

**C=C[C@@H]1C[C@H](Cc2ccccc2)CCC1=O**

conformer	shape	energy above the lowest (kcal/mol)
1	C1-C2-C3-C4 -109°; C4-C5-C6-C7 173°; C5-C6-C7-C8 105°	0.00
2	C1-C2-C3-C4 -108°; C4-C5-C6-C7 64°; C5-C6-C7-C8 -103°	0.02
3	C1-C2-C3-C4 -6°; C4-C5-C6-C7 174°; C5-C6-C7-C8 106°	0.37
4	C1-C2-C3-C4 -108°; C4-C5-C6-C7 -62°; C5-C6-C7-C8 90°	0.70
5	C1-C2-C3-C4 -4°; C4-C5-C6-C7 -61°; C5-C6-C7-C8 90°	1.05

**C=C[C@@H]1C[C@@H](OC)CCC1=O**

conformer	shape	energy above the lowest (kcal/mol)
1	C1-C2-C3-C4 -6°; C4-C5-O6-C7 -69°	0.00
2	C1-C2-C3-C4 -8°; C4-C5-O6-C7 -167°	0.09
3	C1-C2-C3-C4 112°; C4-C5-O6-C7 -169°	2.14
4	C1-C2-C3-C4 -4°; C4-C5-O6-C7 -80°	3.33
5	C1-C2-C3-C4 -5°; C4-C5-O6-C7 -170°	3.50

**C=C[C@@H]1C[C@H](OC)CCC1=O**

conformer	shape	energy above the lowest (kcal/mol)
1	C1-C2-C3-C4 -110°; C4-C5-O6-C7 75°	0.00
2	C1-C2-C3-C4 -110°; C4-C5-O6-C7 164°	0.12
3	C1-C2-C3-C4 -6°; C4-C5-O6-C7 75°	0.30
4	C1-C2-C3-C4 -5°; C4-C5-O6-C7 166°	0.30

**C=C[C@@H]1C[C@@H](c2ccccc2)CCC1=O**

conformer	shape	energy above the lowest (kcal/mol)
1	C1-C2-C3-C4 142°; C4-C5-C6-C7 61°	0.00
2	C1-C2-C3-C4 -6°; C4-C5-C6-C7 64°	0.01
3	C1-C2-C3-C4 -109°; C4-C5-C6-C7 130°	0.93
4	C1-C2-C3-C4 -111°; C4-C5-C6-C7 -7°	0.93
5	C1-C2-C3-C4 -7°; C4-C5-C6-C7 -8°	1.27

**C=C[C@@H]1C[C@H](c2ccccc2)CCC1=O**

conformer	shape	energy above the lowest (kcal/mol)
1	C1-C2-C3-C4 -109°; C4-C5-C6-C7 -61°	0.00
2	C1-C2-C3-C4 -7°; C4-C5-C6-C7 -61°	0.33
3	C1-C2-C3-C4 114°; C4-C5-C6-C7 117°	2.46
4	C1-C2-C3-C4 -4°; C4-C5-C6-C7 111°	4.11
5	C1-C2-C3-C4 -111°; C4-C5-C6-C7 109°	4.69

**C=C[C@@H]1CCC(=O)[C@@H](Br)C1**

conformer	shape	energy above the lowest (kcal/mol)
1	C1-C2-C3-C4 -120°	0.00
2	C1-C2-C3-C4 3°	0.32
3	C1-C2-C3-C4 136°	2.50
4	C1-C2-C3-C4 -120°	3.23
5	C1-C2-C3-C4 -113°	5.92